Computed loss of hydrogen from the alcohol by substituent (gas phase, 298.15 K, from a machine-learned potential, ±2 kJ/mol):

substituent: molecule | product | reaction enthalpy (kJ/mol)
- acetyl: CC(=O)CC(O)CF | CC(=O)CC(=O)CF + [H][H] | 79.0
- chloro: OC(CF)CCl | O=C(CF)CCl + [H][H] | 89.0
- ethyl: CCCC(O)CF | CCCC(=O)CF + [H][H] | 71.2
- methoxy: COCC(O)CF | COCC(=O)CF + [H][H] | 86.2
- dimethylamino: CN(C)CC(O)CF | CN(C)CC(=O)CF + [H][H] | 84.9
- acetoxy: CC(=O)OCC(O)CF | CC(=O)OCC(=O)CF + [H][H] | 80.7
- formyl: O=CCC(O)CF | O=CCC(=O)CF + [H][H] | 82.1
- cyano: N#CCC(O)CF | N#CCC(=O)CF + [H][H] | 86.0